## Bonds broken and formed (calculated, isolated molecules, 298.15 K, bond dissociation enthalpies in kcal/mol, ±0.5 kcal/mol)

NCC(=O)NCOc1ccccc1 + hydrogen bromide (Br) → NBr + CC(=O)NCOc1ccccc1; broken N-C in NCC(=O)NCOc1ccccc1 84.8, Br-H in hydrogen bromide (Br) 87.2; formed N-Br in NBr 52.1, C-H in CC(=O)NCOc1ccccc1 98.6; ΔH 172.0 - 150.7 = 21.3 kcal/mol

NCC(N)C(=O)NCC=O + hydrogen ([H][H]) → NCC(N)C(N)=O + acetaldehyde (CC=O); broken N-C in NCC(N)C(=O)NCC=O 92.8, H-H in hydrogen ([H][H]) 104.1; formed N-H in NCC(N)C(N)=O 115.7, C-H in acetaldehyde (CC=O) 95.3; ΔH 196.9 - 211.0 = -14.1 kcal/mol

NCC(N)C(=O)NCCl + hydrogen chloride (Cl) → chlorine (ClCl) + CNC(=O)C(N)CN; broken Cl-C in NCC(N)C(=O)NCCl 77.6, Cl-H in hydrogen chloride (Cl) 103.0; formed Cl-Cl in chlorine (ClCl) 57.8, C-H in CNC(=O)C(N)CN 92.9; ΔH 180.6 - 150.7 = 29.9 kcal/mol